## Computed proton affinities (isolated molecules, 298.15 K, from a machine-learned potential, ±0.5 kcal/mol)

### NC(=O)COC(=O)C(N)Cl

ion formed: atom, proton affinity (kcal/mol)
NC(=O)COC(=O)C([NH3+])Cl: N, 213.0
NC(=[OH+])COC(=O)C(N)Cl: O, 206.8

### NC(=O)COC(=O)C(N)c1ccccc1

NC(=O)COC(=O)C([NH3+])c1ccccc1: N, 227.8
NC(=O)COC(=[OH+])C(N)c1ccccc1: O, 213.7

### NC(Br)C(=O)OCC(F)(F)F

[NH3+]C(Br)C(=O)OCC(F)(F)F: N, 200.3
NC(Br)C(=[OH+])OCC(F)(F)F: O, 190.2